Calculated positions (Å) and forces (kcal/mol/Å, ±0.2), one bond to hydrogen stretched or pressed. Atoms in the order of the SMILES, hydrogens last

molecule,bond,relaxed length (Å),length (Å),"force on H, away from its neighbour (kcal/mol/Å)",energy above the relaxed shape (kcal/mol)
ClC/C=C/[C@@H]1CO1,C2–H8,1.087,1.000,87.2,3.5
C=C(C)C[C@@H](OC(C)=O)C(N)=O,N11–H24,1.002,0.922,112.8,4.2
C#C/C=C/C=C/F,C1–H8,1.061,1.167,-72.9,4.3
C=C[C@@H](CC#N)OC/C=C/C1CC1,C9–H22,1.086,1.411,-106.1,23.4
NC/C(C=O)=N\O,C2–H10,1.086,1.413,-105.6,23.3
C=C/C=N/C(=O)CC(C)C,C1–H11,1.083,1.407,-109.8,24.0

# ClC/C=C/[C@@H]1CO1

atom x y z Fx Fy Fz
Cl1 0.769 1.499 3.185 -0.4 0.8 0.5
C2 1.037 0.005 2.223 -77.4 24.2 -19.3
C3 0.886 0.284 0.772 -1.4 0.0 -0.4
C4 -0.056 -0.280 0.017 -0.1 0.0 0.0
C5 -0.208 0.000 -1.419 0.5 0.1 -0.7
C6 -1.514 -0.104 -2.072 0.0 -0.2 0.1
O7 -0.536 -1.126 -2.246 -0.1 0.3 0.3
H8 1.961 -0.300 2.452 80.8 -25.6 20.4
H9 0.315 -0.728 2.570 -1.5 0.4 -0.6
H10 1.587 0.986 0.336 0.0 0.0 -0.1
H11 -0.761 -0.984 0.446 0.1 0.3 -0.1
H12 0.527 0.668 -1.855 -0.3 -0.3 0.2
H13 -2.375 -0.390 -1.480 0.1 0.1 -0.1
H14 -1.715 0.495 -2.951 -0.1 0.0 -0.1

# C=C(C)C[C@@H](OC(C)=O)C(N)=O

atom x y z Fx Fy Fz
C1 1.595 0.113 -1.990 0.0 0.0 -0.2
C2 0.471 -0.456 -1.550 0.4 -0.2 0.3
C3 -0.867 -0.156 -2.158 0.1 0.1 -0.8
C4 0.508 -1.437 -0.410 0.7 1.2 0.0
C5 -0.254 -0.961 0.827 -1.0 -0.3 -0.1
O6 -0.043 0.438 1.081 0.5 -0.5 0.0
C7 1.185 0.773 1.543 -0.9 1.3 -0.4
C8 1.330 2.261 1.625 0.0 -0.2 0.4
O9 2.025 -0.035 1.831 0.5 -0.8 0.3
C10 -1.756 -1.204 0.721 3.2 0.6 0.4
N11 -2.553 -0.205 1.161 108.8 15.8 5.7
O12 -2.175 -2.267 0.308 -0.5 0.0 0.0
H13 1.585 0.806 -2.821 0.0 -0.1 0.2
H14 2.552 -0.112 -1.536 -0.2 0.0 -0.1
H15 -1.514 0.357 -1.444 -0.3 0.2 0.3
H16 -1.378 -1.075 -2.444 0.0 0.0 0.1
H17 -0.762 0.481 -3.035 0.0 -0.2 0.2
H18 0.050 -2.382 -0.704 -0.4 -0.8 -0.1
H19 1.539 -1.626 -0.125 0.1 0.0 -0.1
H20 0.092 -1.528 1.692 0.1 0.0 0.1
H21 2.275 2.507 2.095 0.0 -0.1 0.1
H22 1.297 2.673 0.618 0.0 0.1 -0.3
H23 0.505 2.690 2.189 0.1 0.0 0.0
H24 -3.466 -0.325 1.113 -111.8 -14.3 -5.5
H25 -2.165 0.682 1.418 0.7 -1.8 -0.4

# C#C/C=C/C=C/F

atom x y z Fx Fy Fz
C1 2.369 -0.210 2.494 62.1 -10.4 37.9
C2 1.353 -0.044 1.861 0.0 0.0 0.1
C3 0.145 0.158 1.141 -0.4 -0.1 -1.1
C4 0.039 -0.041 -0.186 -0.3 0.3 1.2
C5 -1.190 0.163 -0.919 0.0 -0.1 -0.9
C6 -1.258 -0.045 -2.234 0.2 -0.1 0.7
F7 -2.394 0.143 -2.913 -0.2 0.1 -0.1
H8 3.355 -0.375 3.097 -61.6 10.3 -37.6
H9 -0.719 0.486 1.707 0.0 0.0 0.0
H10 0.909 -0.369 -0.740 0.4 -0.2 -0.2
H11 -2.076 0.491 -0.392 0.0 0.0 0.1
H12 -0.442 -0.373 -2.862 -0.1 0.1 0.0

# C=C[C@@H](CC#N)OC/C=C/C1CC1

atom x y z Fx Fy Fz
C1 0.735 0.458 3.679 -0.2 -0.2 0.5
C2 0.400 -0.667 3.052 0.1 0.1 -0.4
C3 0.438 -0.825 1.561 1.1 0.1 0.9
C4 1.386 -1.956 1.170 -0.6 -0.2 0.0
C5 1.576 -2.030 -0.278 0.0 -0.2 1.7
N6 1.738 -2.052 -1.422 0.0 0.1 -1.5
O7 -0.834 -1.191 1.055 -0.2 1.1 -2.2
C8 -1.757 -0.111 1.029 -4.7 5.1 4.3
C9 -1.545 0.829 -0.124 -37.9 78.4 4.6
C10 -0.833 0.527 -1.211 -5.2 11.5 0.3
C11 -0.607 1.427 -2.351 0.8 -0.8 -0.6
C12 0.726 1.359 -3.059 0.5 0.4 -0.3
C13 -0.498 0.824 -3.731 0.1 -1.4 0.3
H14 0.699 0.539 4.756 0.0 0.0 -0.3
H15 1.055 1.331 3.124 0.1 0.2 -0.2
H16 0.066 -1.535 3.611 -0.1 0.1 0.0
H17 0.774 0.110 1.100 -0.2 0.0 0.0
H18 0.974 -2.902 1.524 0.1 0.2 -0.2
H19 2.356 -1.808 1.642 0.2 0.2 0.0
H20 -2.743 -0.573 0.971 0.4 0.5 -0.4
H21 -1.712 0.439 1.974 -0.1 -0.3 -0.4
H22 -2.171 2.089 -0.016 47.1 -94.7 -8.2
H23 -0.368 -0.450 -1.279 -0.7 -0.7 1.6
H24 -1.071 2.401 -2.286 -0.3 -0.2 0.7
H25 1.145 2.285 -3.423 -0.2 -0.2 0.1
H26 1.441 0.641 -2.686 0.1 -0.1 0.0
H27 -0.598 -0.250 -3.805 0.1 0.7 0.0
H28 -0.918 1.382 -4.553 -0.3 0.5 -0.5

# NC/C(C=O)=N\O

atom x y z Fx Fy Fz
N1 1.032 0.726 1.387 -7.5 0.8 2.0
C2 -0.139 0.905 0.535 -65.0 12.9 51.4
C3 -0.428 -0.262 -0.366 -5.4 1.9 6.5
C4 -1.536 -1.203 -0.080 -1.8 -0.3 1.9
O5 -2.254 -1.094 0.888 -0.4 -2.0 -1.5
N6 0.246 -0.596 -1.407 0.3 1.3 0.6
O7 1.298 0.281 -1.632 0.6 0.2 -0.4
H8 1.844 0.518 0.820 -0.2 0.5 -1.6
H9 0.892 -0.053 2.016 0.0 -0.3 0.1
H10 -1.270 1.118 1.355 83.7 -16.5 -62.3
H11 0.011 1.790 -0.080 -4.2 1.6 3.3
H12 -1.655 -2.016 -0.812 0.1 0.0 -0.1
H13 1.697 -0.065 -2.435 -0.2 0.0 0.1

# C=C/C=N/C(=O)CC(C)C

atom x y z Fx Fy Fz
C1 -2.816 -1.210 -3.762 80.1 -6.5 -48.6
C2 -2.803 -0.681 -2.535 9.9 -0.6 -5.6
C3 -1.572 -0.199 -1.933 1.2 1.1 1.9
N4 -1.553 0.300 -0.757 -0.4 -0.1 0.1
C5 -0.292 0.776 -0.311 -0.1 0.1 -0.4
O6 0.434 1.445 -1.010 -0.1 -0.1 0.2
C7 -0.011 0.437 1.128 0.2 -1.0 0.1
C8 1.430 0.666 1.558 -0.1 0.5 0.0
C9 2.371 -0.307 0.857 -0.4 -0.7 0.3
C10 1.548 0.537 3.071 0.0 -0.3 -0.4
H11 -1.631 -1.320 -4.512 -92.3 8.7 58.9
H12 -3.729 -1.563 -4.217 3.9 -1.5 -5.2
H13 -3.704 -0.587 -1.944 -1.5 -0.6 -0.9
H14 -0.657 -0.277 -2.526 -0.8 -0.4 -0.5
H15 -0.317 -0.600 1.305 0.2 0.7 -0.2
H16 -0.699 1.048 1.720 -0.3 0.2 0.3
H17 1.705 1.681 1.265 0.1 -0.1 0.1
H18 2.107 -1.337 1.108 0.2 0.5 0.0
H19 3.401 -0.142 1.171 0.3 0.1 0.1
H20 2.326 -0.190 -0.224 0.0 -0.1 -0.3
H21 1.258 -0.464 3.396 0.1 0.0 0.0
H22 0.907 1.255 3.582 -0.2 0.2 0.2
H23 2.574 0.709 3.396 0.2 0.0 0.1